## Isomers (computed, isolated molecules, 298.15 K)

### C15H18O (±0.7 kcal/mol)

isomer: ΔH relative to the lowest isomer listed (kcal/mol)
COc1ccc(/C=C/C=C/C2CCC2)cc1: 21.9
COC/C=C/C=C/C=C/Cc1ccccc1: 20.2
COC/C=C/C=C/C=C/c1ccc(C)cc1: 14.6
CC(C)/C=C/C=C/C=C\Oc1ccccc1: 11.9
O=C[C@@H](/C=C\C1CCC1)Cc1ccccc1: 11.1
Cc1ccc(/C=C/[C@@H](C=O)C2CCC2)cc1: 7.2
Cc1ccc(CC(=O)/C=C/C2CCC2)cc1: 2.5
Cc1ccc(/C=C/C(=O)CC2CCC2)cc1: 0.0

### C3H7OPS (±0.3 kcal/mol)

C[S@@](=O)/C=C/P: 31.1
S[P@@H]C[C@@H]1CO1: 14.8
CC(=O)[P@@H]CS: 0.0

### C9H7F6N (±0.7 kcal/mol)

FC(F)(F)CNc1cccc(C(F)(F)F)c1: 0.3
NCc1cc(C(F)(F)F)cc(C(F)(F)F)c1: 0.0